# Enthalpies of isomers of C14H12N4O, computed (gas phase, 298.15 K, ±3 kJ/mol)

isomer	relative enthalpy (kJ/mol)
O=C(Nc1ccc2ccccc2c1)Nc1ncc[nH]1	0
O=C(Nc1ccccc1)Nc1ccc2[nH]cnc2c1	19
O=C(Nc1ccccc1)Nc1cccc2n[nH]cc12	94
NC(=O)c1cccc(Cc2cccc3n[nH]nc23)c1	119
c1cc(COCc2ncncn2)c2ccncc2c1	172
N#CCC(=O)c1ccncc1CCc1cccnn1	266